# Bond dissociation enthalpy by substituent (computed, gas phase, 298.15 K, ±0.02 eV)

| substituent | molecule | product | bond dissociation enthalpy (eV) |
| --- | --- | --- | --- |
| dimethylamino | COC(=O)c1ccc(N(C)C)s1 | COC(=O)c1[c]cc(N(C)C)s1 + [H] | 5.029 |
| amino | COC(=O)c1ccc(N)s1 | COC(=O)c1[c]cc(N)s1 + [H] | 5.039 |
| methoxy | COC(=O)c1ccc(OC)s1 | COC(=O)c1[c]cc(OC)s1 + [H] | 5.043 |
| tert-butyl | COC(=O)c1ccc(C(C)(C)C)s1 | COC(=O)c1[c]cc(C(C)(C)C)s1 + [H] | 5.050 |
| aminomethyl | COC(=O)c1ccc(CN)s1 | COC(=O)c1[c]cc(CN)s1 + [H] | 5.052 |
| ethyl | CCc1ccc(C(=O)OC)s1 | CCc1c[c]c(C(=O)OC)s1 + [H] | 5.053 |
| benzyl | COC(=O)c1ccc(Cc2ccccc2)s1 | COC(=O)c1[c]cc(Cc2ccccc2)s1 + [H] | 5.054 |
| methylthio | COC(=O)c1ccc(SC)s1 | COC(=O)c1[c]cc(SC)s1 + [H] | 5.055 |
| fluoro | COC(=O)c1ccc(F)s1 | COC(=O)c1[c]cc(F)s1 + [H] | 5.065 |
| H | COC(=O)c1cccs1 | COC(=O)c1[c]ccs1 + [H] | 5.065 |
| ethynyl | C#Cc1ccc(C(=O)OC)s1 | C#Cc1c[c]c(C(=O)OC)s1 + [H] | 5.078 |
| carboxy | COC(=O)c1ccc(C(=O)O)s1 | COC(=O)c1[c]cc(C(=O)O)s1 + [H] | 5.087 |
| nitro | COC(=O)c1ccc([N+](=O)[O-])s1 | COC(=O)c1[c]cc([N+](=O)[O-])s1 + [H] | 5.095 |

| substituent | molecule | product | bond dissociation enthalpy (eV) |
| --- | --- | --- | --- |
| isopropyl | CC(=O)c1cnc(C(C)C)cn1 | CC(=O)c1[c]nc(C(C)C)cn1 + [H] | 4.708 |
| ethyl | CCc1cnc(C(C)=O)cn1 | CCc1cnc(C(C)=O)[c]n1 + [H] | 4.712 |
| phenyl | CC(=O)c1cnc(-c2ccccc2)cn1 | CC(=O)c1[c]nc(-c2ccccc2)cn1 + [H] | 4.712 |
| aminomethyl | CC(=O)c1cnc(CN)cn1 | CC(=O)c1[c]nc(CN)cn1 + [H] | 4.715 |
| cyclopropyl | CC(=O)c1cnc(C2CC2)cn1 | CC(=O)c1[c]nc(C2CC2)cn1 + [H] | 4.716 |
| benzyl | CC(=O)c1cnc(Cc2ccccc2)cn1 | CC(=O)c1[c]nc(Cc2ccccc2)cn1 + [H] | 4.722 |
| ethynyl | C#Cc1cnc(C(C)=O)cn1 | C#Cc1cnc(C(C)=O)[c]n1 + [H] | 4.732 |
| H | CC(=O)c1cnccn1 | CC(=O)c1[c]nccn1 + [H] | 4.732 |
| amino | CC(=O)c1cnc(N)cn1 | CC(=O)c1[c]nc(N)cn1 + [H] | 4.738 |
| methylthio | CSc1cnc(C(C)=O)cn1 | CSc1cnc(C(C)=O)[c]n1 + [H] | 4.745 |
| acetamido | CC(=O)Nc1cnc(C(C)=O)cn1 | CC(=O)Nc1cnc(C(C)=O)[c]n1 + [H] | 4.755 |
| mercapto | CC(=O)c1cnc(S)cn1 | CC(=O)c1[c]nc(S)cn1 + [H] | 4.755 |
| formyl | CC(=O)c1cnc(C=O)cn1 | CC(=O)c1[c]nc(C=O)cn1 + [H] | 4.763 |
| carbamoyl | CC(=O)c1cnc(C(N)=O)cn1 | CC(=O)c1[c]nc(C(N)=O)cn1 + [H] | 4.767 |
| acetoxy | CC(=O)Oc1cnc(C(C)=O)cn1 | CC(=O)Oc1cnc(C(C)=O)[c]n1 + [H] | 4.771 |
| chloro | CC(=O)c1cnc(Cl)cn1 | CC(=O)c1[c]nc(Cl)cn1 + [H] | 4.773 |
| cyano | CC(=O)c1cnc(C#N)cn1 | CC(=O)c1[c]nc(C#N)cn1 + [H] | 4.773 |
| methylsulfonyl | CC(=O)c1cnc(S(C)(=O)=O)cn1 | CC(=O)c1[c]nc(S(C)(=O)=O)cn1 + [H] | 4.785 |
| fluoro | CC(=O)c1cnc(F)cn1 | CC(=O)c1[c]nc(F)cn1 + [H] | 4.793 |
| carboxy | CC(=O)c1cnc(C(=O)O)cn1 | CC(=O)c1[c]nc(C(=O)O)cn1 + [H] | 4.809 |

| substituent | molecule | product | bond dissociation enthalpy (eV) |
| --- | --- | --- | --- |
| trimethylsilyl | C[Si](C)(C)c1cccc(CCl)c1 | C[Si](C)(C)c1[c]ccc(CCl)c1 + [H] | 4.823 |
| carbamoyl | NC(=O)c1cccc(CCl)c1 | NC(=O)c1[c]ccc(CCl)c1 + [H] | 4.826 |
| acetyl | CC(=O)c1cccc(CCl)c1 | CC(=O)c1[c]ccc(CCl)c1 + [H] | 4.863 |
| methylthio | CSc1cccc(CCl)c1 | CSc1[c]ccc(CCl)c1 + [H] | 4.875 |
| 4-methoxyphenyl | COc1ccc(-c2cccc(CCl)c2)cc1 | COc1ccc(-c2[c]ccc(CCl)c2)cc1 + [H] | 4.889 |
| 4-methylphenyl | Cc1ccc(-c2cccc(CCl)c2)cc1 | Cc1ccc(-c2[c]ccc(CCl)c2)cc1 + [H] | 4.891 |
| benzyl | ClCc1cccc(Cc2ccccc2)c1 | ClCc1cc[c]c(Cc2ccccc2)c1 + [H] | 4.897 |
| 4-(trifluoromethyl)phenyl | FC(F)(F)c1ccc(-c2cccc(CCl)c2)cc1 | FC(F)(F)c1ccc(-c2[c]ccc(CCl)c2)cc1 + [H] | 4.898 |
| 4-nitrophenyl | O=[N+]([O-])c1ccc(-c2cccc(CCl)c2)cc1 | O=[N+]([O-])c1ccc(-c2[c]ccc(CCl)c2)cc1 + [H] | 4.898 |
| H | ClCc1ccccc1 | ClCc1cc[c]cc1 + [H] | 4.898 |
| chloromethyl | ClCc1cccc(CCl)c1 | ClCc1[c]ccc(CCl)c1 + [H] | 4.919 |
| amino | Nc1cccc(CCl)c1 | Nc1[c]ccc(CCl)c1 + [H] | 4.920 |
| difluoromethyl | FC(F)c1cccc(CCl)c1 | FC(F)c1[c]ccc(CCl)c1 + [H] | 4.928 |
| acetoxy | CC(=O)Oc1cccc(CCl)c1 | CC(=O)Oc1[c]ccc(CCl)c1 + [H] | 4.946 |
| phenoxy | ClCc1cccc(Oc2ccccc2)c1 | ClCc1cc[c]c(Oc2ccccc2)c1 + [H] | 4.947 |
| trifluoromethoxy | FC(F)(F)Oc1cccc(CCl)c1 | FC(F)(F)Oc1[c]ccc(CCl)c1 + [H] | 4.955 |
| ethynyl | C#Cc1cccc(CCl)c1 | C#Cc1[c]ccc(CCl)c1 + [H] | 4.955 |
| methylsulfonyl | CS(=O)(=O)c1cccc(CCl)c1 | CS(=O)(=O)c1[c]ccc(CCl)c1 + [H] | 4.979 |
| cyano | N#Cc1cccc(CCl)c1 | N#Cc1[c]ccc(CCl)c1 + [H] | 4.981 |
| nitro | O=[N+]([O-])c1cccc(CCl)c1 | O=[N+]([O-])c1[c]ccc(CCl)c1 + [H] | 5.026 |